Bonds broken and formed, calculated (gas phase, 298.15 K, bond dissociation enthalpies in kJ/mol, ±2 kJ/mol):

CSCC(O)=Cc1ccc(C#N)cc1 + hydrogen, [H][H] -> CSCC=Cc1ccc(C#N)cc1 + water, O; broken C-O in CSCC(O)=Cc1ccc(C#N)cc1 470.0, H-H in hydrogen, [H][H] 435.4; formed C-H in CSCC=Cc1ccc(C#N)cc1 457.2, O-H in water, O 496.4; ΔH 905.4 - 953.6 = -48.2 kJ/mol